Reaction thermochemistry (computed, gas phase, 298.15 K, ±0.7 kcal/mol)

reaction: type | ΔH (kcal/mol)
O=Cc1cc(C(=O)O)[nH]n1 + hydrogen cyanide, C#N = N#CC(O)c1cc(C(=O)O)[nH]n1: addition of hydrogen cyanide to the carbonyl group | -9.4
CC(=O)Oc1ccncc1O + nitric acid, O[N+](=O)[O-] = CC(=O)Oc1ccnc([N+](=O)[O-])c1O + water, O: nitration of the aromatic ring with nitric acid | -30.1
CC(=O)OC1C=CC2=CC=CC21 + ethylene, C=C = CC(=O)OC1C2C=C3C(C=CC31)CC2: Diels-Alder reaction with ethylene | 11.0
2-hydroxymethylthiophene, OCc1cccs1 + chlorine, ClCl = OCc1cc(Cl)cs1 + hydrogen chloride, Cl: chlorination of the aromatic ring | -27.6